Computed electron affinities of radicals (gas phase, 298.15 K, machine-learned potential, ±2 kJ/mol):

| radical | anion | electron affinity (kJ/mol) |
| --- | --- | --- |
| CCc1cc(C(C)C)nc(C)c1Oc1cccc(C([NH])=O)n1 | CCc1cc(C(C)C)nc(C)c1Oc1cccc(C([NH-])=O)n1 | 302.1 |
| COP(OC)OC[N]C(C)=O | COP(OC)OC[N-]C(C)=O | 302.5 |
| [CH2]C(=O)NCOP(OC)OC | [CH2-]C(=O)NCOP(OC)OC | 198.2 |
| [CH2]C(=O)NCC(=O)NCCN | [CH2-]C(=O)NCC(=O)NCCN | 212.9 |
| CC(=O)[N]CC(=O)NCCN | CC(=O)[N-]CC(=O)NCCN | 324.2 |
| CC(=O)N[CH]C(=O)NCCN | CC(=O)N[CH-]C(=O)NCCN | 147.9 |
| CC(=O)NCC(=O)[N]CCN | CC(=O)NCC(=O)[N-]CCN | 317.4 |